# Reaction enthalpies from bond strengths (computed, gas phase, 298.15 K, bond dissociation enthalpies in kJ/mol, ±2 kJ/mol)

NC(=O)c1cc[nH]c(=O)c1 + hydrogen sulfide (S) -> O=c1cc(S)cc[nH]1 + formamide (NC=O): ΔH 27.6 kJ/mol
  broken: C-C in NC(=O)c1cc[nH]c(=O)c1 405.0, S-H in hydrogen sulfide (S) 380.5
  formed: C-S in O=c1cc(S)cc[nH]1 365.3, C-H in formamide (NC=O) 392.6

CCN1CCC(C(C)C)CC1=O + chlorine (ClCl) -> hydrogen chloride (Cl) + CC(C)C1CCN(C(C)Cl)C(=O)C1: ΔH -132.5 kJ/mol
  broken: H-C in CCN1CCC(C(C)C)CC1=O 393.9, Cl-Cl in chlorine (ClCl) 242.0
  formed: H-Cl in hydrogen chloride (Cl) 431.1, C-Cl in CC(C)C1CCN(C(C)Cl)C(=O)C1 337.3